A distorted molecule: calculated positions (Å), displacements from the relaxed shape (Å), forces (eV/Å, ±0.009) and work on the way back, half of force times distance (eV); atoms in the order of the SMILES, hydrogens last

C=CO[C@H](/C=C/[S@](C)=O)[C@@H]1CO1

atom  x (Å)   y (Å)   z (Å)   dx (Å)  dy (Å)  dz (Å)  Fx (eV/Å)  Fy (eV/Å)  Fz (eV/Å)  work (eV)
C1    2.776   0.966   0.710   0.042   -0.056  0.017   0.066      4.918      -3.188     0.163
C2    2.323   -0.155  1.135   0.037   -0.023  -0.048  -1.091     -3.020     2.144      0.037
O3    1.265   -0.926  0.666   -0.030  -0.002  -0.026  1.260      -0.052     2.097      0.046
C4    0.680   -0.607  -0.511  -0.063  -0.037  0.055   3.410      1.857      -4.375     0.262
C5    -0.263  0.522   -0.530  0.047   0.029   -0.052  -1.033     -0.154     4.197      0.136
C6    -0.697  0.990   0.683   0.036   -0.046  0.025   -0.442     0.939      -1.778     0.052
S7    -1.963  2.310   0.625   0.000   -0.002  0.027   0.245      -0.550     -1.111     0.014
C8    -3.211  1.393   1.518   -0.010  -0.022  -0.028  0.795      -0.458     1.226      0.016
O9    -2.483  2.404   -0.786  -0.025  0.016   0.008   0.582      -0.111     1.042      0.004
C10   0.142   -1.818  -1.120  -0.012  0.019   0.013   -0.008     -2.729     -2.580     0.043
C11   0.965   -2.760  -2.043  0.055   -0.112  0.036   0.213      10.467     1.513      0.553
O12   -0.172  -1.752  -2.540  -0.036  0.023   -0.016  1.679      -1.301     1.960      0.061
H13   2.287   1.506   -0.216  -0.029  0.004   -0.038  1.037      -1.216     1.907      0.054
H14   3.525   1.610   1.225   -0.021  0.099   0.020   -0.548     -1.181     -0.371     0.056
H15   2.734   -0.602  2.054   0.035   -0.027  -0.024  -0.400     0.019      -0.639     0.000
H16   1.532   -0.314  -1.298  -0.008  -0.074  -0.057  -1.280     -0.264     1.384      0.025
H17   -0.799  0.787   -1.395  -0.033  -0.018  0.016   -0.317     0.427      -1.119     0.008
H18   -0.325  0.801   1.691   -0.006  -0.003  0.060   0.144      -0.231     -0.492     0.015
H19   -2.823  1.147   2.553   -0.015  -0.045  0.016   -0.523     0.416      -1.075     0.014
H20   -4.048  2.071   1.550   0.021   0.007   -0.073  -0.397     -0.082     0.168      0.011
H21   -3.420  0.466   0.987   0.029   -0.038  -0.018  -0.118     0.149      -0.097     0.004
H22   -0.584  -2.284  -0.486  0.027   0.020   0.037   -0.672     -0.452     0.029      0.013
H23   0.673   -3.651  -2.182  -0.018  0.053   -0.010  -1.772     -6.510     -0.913     0.152
H24   1.952   -2.328  -2.313  0.042   0.009   0.041   -0.828     -0.882     0.070      0.020

Sum of the work: 1.757 eV. Energy above the relaxed shape: 1.790 eV